## Calculated geometry (gas phase, Å, at the energy minimum)

### NC/C=C/[C@@H]1C[C@H]1c1ccc(F)cc1, C12H14FN

Rotational constants (GHz): 2.772, 0.213, 0.208

28
NC/C=C/[C@@H]1C[C@H]1c1ccc(F)cc1
C -1.48 -1.05 0.58
H -5.41 -1.17 0.99
H -3.18 0.06 0.05
C -0.73 1.36 -0.07
H -0.02 -0.13 -1.52
H -4.19 -2.16 -0.75
C -3.74 -2.07 0.23
C 2.32 1.40 0.49
H 4.13 2.19 1.35
H -0.35 2.25 0.41
H 2.16 -0.35 -2.40
H -3.20 -3.00 0.42
C 3.68 1.64 0.54
C -0.49 0.05 0.62
C 1.75 0.69 -0.57
C 3.96 0.44 -1.54
H 1.69 1.79 1.28
N -4.83 -1.97 1.21
H -4.45 -1.80 2.13
C 4.48 1.15 -0.47
F 5.81 1.37 -0.43
C 0.29 0.40 -0.64
C 2.59 0.21 -1.57
C -2.77 -0.92 0.26
H 0.11 0.09 1.52
H -1.10 -2.04 0.81
H -1.64 1.49 -0.62
H 4.61 0.07 -2.31

### NC/C=C\[C@@H]1C[C@@H]1c1ccc(F)cc1, C12H14FN

Rotational constants (GHz): 1.051, 0.516, 0.426

28
NC/C=C\[C@@H]1C[C@@H]1c1ccc(F)cc1
F 1.40 -3.87 -1.38
H -0.40 2.97 0.86
C 0.79 1.61 -0.40
C 1.97 -0.55 -0.10
H -0.75 -0.01 -2.04
H 2.93 -2.46 0.16
H -0.45 -2.43 -2.44
H -1.35 0.19 3.16
C 0.22 -1.89 -1.78
C 1.25 -2.56 -1.16
H 2.65 -0.03 0.57
H -0.51 2.14 -2.11
C 0.93 0.17 -0.71
H -1.44 -2.00 2.23
C -0.53 2.21 0.09
H -0.25 -1.65 1.19
N -0.61 -1.43 2.11
H 1.67 2.04 0.07
C -1.95 0.43 1.14
H 0.41 3.55 -1.42
C 2.14 -1.91 -0.31
H -0.04 0.57 2.06
H -2.56 1.59 -0.49
H -2.90 -0.10 1.14
C -1.76 1.38 0.22
C 0.00 2.56 -1.26
C -0.96 -0.01 2.16
C 0.07 -0.52 -1.55

### NC/C=C\[C@@H]1C[C@H]1c1ccc(F)cc1, C12H14FN

Rotational constants (GHz): 1.367, 0.273, 0.253

28
NC/C=C\[C@@H]1C[C@H]1c1ccc(F)cc1
H 1.82 0.04 -4.31
H 3.31 0.44 -1.84
H -0.04 -0.34 -1.06
N 2.67 0.18 -3.79
H 1.83 -0.50 -1.93
H -1.50 -1.74 0.16
H -0.42 -0.55 4.84
F -0.92 -3.05 4.40
C -1.86 0.87 -0.74
H -0.02 2.74 -1.49
H -0.45 1.21 3.08
C -0.65 -0.79 3.81
C 1.59 1.61 -2.17
C -0.94 -2.09 3.45
C -0.97 0.94 0.47
H -2.50 0.00 -0.84
C 0.41 1.74 -1.55
H 3.25 -0.64 -3.93
C -0.97 -0.13 1.49
H 2.04 2.50 -2.61
H -2.28 1.79 -1.11
C -0.38 0.68 -0.91
C -1.26 -1.46 1.18
C -1.24 -2.45 2.15
H -1.46 -3.48 1.92
H -0.79 1.93 0.86
C -0.67 0.19 2.82
C 2.36 0.35 -2.37

### CC(=O)CNC(=O)NCS(C)(=O)=O, C6H12N2O4S

Rotational constants (GHz): 1.409, 0.390, 0.353

25
CC(=O)CNC(=O)NCS(C)(=O)=O
O 1.85 0.60 -0.48
H 2.76 2.58 -1.79
C 2.00 2.90 -1.09
H 0.47 -1.25 -1.00
H -2.62 -1.11 -0.11
H 1.43 2.60 1.73
H -0.00 2.82 0.74
H 1.12 3.25 -1.64
H 0.41 -2.66 -2.09
H -2.71 -2.34 1.19
C 0.77 2.11 1.02
C -0.18 -1.95 -1.51
H -0.89 -1.43 -2.16
H 2.35 3.73 -0.49
S -1.07 -2.92 -0.34
N 0.16 0.96 1.65
C -0.84 0.35 0.92
H -0.60 -1.36 2.03
O -1.38 0.88 -0.03
N -1.21 -0.89 1.40
C -2.04 -1.72 0.58
O -0.13 -3.48 0.59
O -2.00 -3.76 -1.04
C 1.58 1.75 -0.22
H 0.79 0.35 2.13